Computed conformers of O=C/C=N\OC(=O)CC(F)F (gas phase, atoms numbered as in the SMILES, hydrogens last, from a machine-learned potential, ±0.004 eV)

conformer  shape                                                                                        ΔE (eV)
1          O1-C2-C3-N4 179°; C3-N4-O5-C6 179°; N4-O5-C6-O7 177°; O5-C6-C8-C9 -172°; C6-C8-C9-F10 -170°  0.000
2          O1-C2-C3-N4 178°; C3-N4-O5-C6 175°; N4-O5-C6-O7 -5°; O5-C6-C8-C9 151°; C6-C8-C9-F10 172°     0.007
3          O1-C2-C3-N4 178°; C3-N4-O5-C6 173°; N4-O5-C6-O7 -4°; O5-C6-C8-C9 140°; C6-C8-C9-F10 175°     0.009